Electron affinities of radicals (calculated, isolated molecules, 298.15 K, machine-learned potential, ±0.5 kcal/mol):

| radical | anion | electron affinity (kcal/mol) |
| --- | --- | --- |
| [O]N=Cc1cnncn1 | [O-]N=Cc1cnncn1 | 63.8 |
| [O]c1cccnn1 | [O-]c1cccnn1 | 71.3 |